**Bond dissociation enthalpy by substituent, calculated (isolated molecules, 298.15 K, from a machine-learned potential, ±0.02 eV)**

substituent: molecule | product | bond dissociation enthalpy (eV)
4-fluorophenyl: O=C(Cc1ccc(F)cc1)NCCCO | O=C([CH]c1ccc(F)cc1)NCCCO + [H] | 3.747
ethynyl: C#CCC(=O)NCCCO | C#C[CH]C(=O)NCCCO + [H] | 3.767
dimethylphosphino: CP(C)CC(=O)NCCCO | CP(C)[CH]C(=O)NCCCO + [H] | 3.945
acetyl: CC(=O)CC(=O)NCCCO | CC(=O)[CH]C(=O)NCCCO + [H] | 3.947
mercapto: O=C(CS)NCCCO | O=C([CH]S)NCCCO + [H] | 3.954
benzyl: O=C(CCc1ccccc1)NCCCO | O=C([CH]Cc1ccccc1)NCCCO + [H] | 4.112
H: CC(=O)NCCCO | [CH2]C(=O)NCCCO + [H] | 4.132